## Computed conformers (gas phase, atoms numbered as in the SMILES, hydrogens last, from a machine-learned potential, ±0.4 kJ/mol)

### C#C[C@H]1[C@H](F)[C@@H](O)[C@@H]2CCC[C@H](CCO)[C@@H]12

conformer: shape | ΔE (kJ/mol)
1: C4-C6-O7-H21 -176°; C11-C12-C13-C14 63°; C12-C13-C14-O15 55°; C13-C14-O15-H34 55°; C6 on C8 equatorial; C13 on C12 equatorial; C3 on C16 equatorial | 0.00
2: C4-C6-O7-H21 -71°; C11-C12-C13-C14 -61°; C12-C13-C14-O15 -70°; C13-C14-O15-H34 -175°; C6 on C8 equatorial; C13 on C12 equatorial; C3 on C16 equatorial | 0.35
3: C4-C6-O7-H21 -72°; C11-C12-C13-C14 63°; C12-C13-C14-O15 173°; C13-C14-O15-H34 62°; C6 on C8 equatorial; C13 on C12 equatorial; C3 on C16 equatorial | 1.56
4: C4-C6-O7-H21 -72°; C11-C12-C13-C14 63°; C12-C13-C14-O15 -79°; C13-C14-O15-H34 -177°; C6 on C8 equatorial; C13 on C12 equatorial; C3 on C16 equatorial | 2.91
5: C4-C6-O7-H21 -74°; C11-C12-C13-C14 -65°; C12-C13-C14-O15 180°; C13-C14-O15-H34 -180°; C6 on C8 equatorial; C13 on C12 equatorial; C3 on C16 equatorial | 4.09

### C#C[C@H]1[C@@H](F)[C@H](O)[C@@H]2CCC[C@H](CCO)[C@H]12

1: C4-C6-O7-H21 67°; C11-C12-C13-C14 167°; C12-C13-C14-O15 -59°; C13-C14-O15-H34 -64°; C6 on C8 equatorial; C13 on C12 equatorial; C3 on C16 axial | 0.00
2: C4-C6-O7-H21 67°; C11-C12-C13-C14 168°; C12-C13-C14-O15 -64°; C13-C14-O15-H34 75°; C6 on C8 equatorial; C13 on C12 equatorial; C3 on C16 axial | 2.87
3: C4-C6-O7-H21 161°; C11-C12-C13-C14 169°; C12-C13-C14-O15 173°; C13-C14-O15-H34 -65°; C6 on C8 equatorial; C13 on C12 equatorial; C3 on C16 axial | 4.69
4: C4-C6-O7-H21 67°; C11-C12-C13-C14 61°; C12-C13-C14-O15 61°; C13-C14-O15-H34 -70°; C6 on C8 equatorial; C13 on C12 equatorial; C3 on C16 axial | 4.72
5: C4-C6-O7-H21 67°; C11-C12-C13-C14 64°; C12-C13-C14-O15 173°; C13-C14-O15-H34 59°; C6 on C8 equatorial; C13 on C12 equatorial; C3 on C16 axial | 5.51

### COC(CSC)(OC)OC(C)=O

1: C1-O2-C3-C4 -179°; O2-C3-C4-S5 80°; C3-C4-S5-C6 -71°; O2-C3-O7-C8 66°; O2-C3-O9-C10 -171° | 0.00
2: C1-O2-C3-C4 -175°; O2-C3-C4-S5 75°; C3-C4-S5-C6 -75°; O2-C3-O7-C8 -175°; O2-C3-O9-C10 59° | 3.87
3: C1-O2-C3-C4 -178°; O2-C3-C4-S5 179°; C3-C4-S5-C6 -169°; O2-C3-O7-C8 64°; O2-C3-O9-C10 -66° | 4.79
4: C1-O2-C3-C4 -178°; O2-C3-C4-S5 72°; C3-C4-S5-C6 165°; O2-C3-O7-C8 66°; O2-C3-O9-C10 -170° | 5.90
5: C1-O2-C3-C4 179°; O2-C3-C4-S5 43°; C3-C4-S5-C6 -83°; O2-C3-O7-C8 -69°; O2-C3-O9-C10 179° | 7.72

### CC(=O)O[C@H](CS)CCl

1: C1-C2-O4-C5 179°; C2-O4-C5-C6 -154°; O4-C5-C6-S7 -63°; C5-C6-S7-H16 64°; O4-C5-C8-Cl9 -178° | 0.00
2: C1-C2-O4-C5 -179°; C2-O4-C5-C6 -159°; O4-C5-C6-S7 176°; C5-C6-S7-H16 -69°; O4-C5-C8-Cl9 60° | 0.60
3: C1-C2-O4-C5 -177°; C2-O4-C5-C6 -84°; O4-C5-C6-S7 173°; C5-C6-S7-H16 -69°; O4-C5-C8-Cl9 -67° | 1.59
4: C1-C2-O4-C5 180°; C2-O4-C5-C6 -79°; O4-C5-C6-S7 -63°; C5-C6-S7-H16 -81°; O4-C5-C8-Cl9 179° | 1.75
5: C1-C2-O4-C5 -177°; C2-O4-C5-C6 -85°; O4-C5-C6-S7 -63°; C5-C6-S7-H16 60°; O4-C5-C8-Cl9 -68° | 3.11